**Acidities, computed (gas phase, 298.15 K, ±0.5 kcal/mol)**

C=NCN

ion formed	atom	deprotonation enthalpy (kcal/mol)
C=NC[NH-]	N	392.2

CCc1ncc(O)cn1

ion formed	atom	deprotonation enthalpy (kcal/mol)
CCc1ncc([O-])cn1	O	338.2

O=C(OCCO)C(O)F

ion formed	atom	deprotonation enthalpy (kcal/mol)
O=C(OCCO)C([O-])F	O	338.8
O=C(OCCO)[C-](O)F	C	363.7